Computed conformers of O=C(C/C=N\O)N[C@H]1NCC[C@H]1Cl (gas phase, atoms numbered as in the SMILES, hydrogens last, ±0.1 kcal/mol):

conformer,shape,ΔE (kcal/mol)
1,O1-C2-C3-C4 -119°; C2-C3-C4-N5 -87°; C4-N5-O6-H17 -179°; O1-C2-N7-C8 -1°; C2-N7-C8-N9 57°; hydrogen bond N7-H···O6 2.07 Å; hydrogen bond N9-H···O1 2.26 Å,0.00
2,O1-C2-C3-C4 13°; C2-C3-C4-N5 179°; C4-N5-O6-H17 180°; O1-C2-N7-C8 -7°; C2-N7-C8-N9 170°,2.23
3,O1-C2-C3-C4 25°; C2-C3-C4-N5 172°; C4-N5-O6-H17 -179°; O1-C2-N7-C8 -6°; C2-N7-C8-N9 171°,2.25
4,O1-C2-C3-C4 -107°; C2-C3-C4-N5 -87°; C4-N5-O6-H17 -178°; O1-C2-N7-C8 6°; C2-N7-C8-N9 177°; hydrogen bond N7-H···O6 2.09 Å,2.49
5,O1-C2-C3-C4 -112°; C2-C3-C4-N5 -89°; C4-N5-O6-H17 -178°; O1-C2-N7-C8 2°; C2-N7-C8-N9 145°; hydrogen bond N7-H···O6 2.12 Å,2.85